# Geometry (calculated, isolated molecules, Å, at the energy minimum)

## CC(=O)NC/N=C\CC(N)=O, C6H11N3O2

22
CC(=O)NC/N=C\CC(N)=O C6H11N3O2
C -0.600 2.665 0.474
H -1.064 1.224 -1.068
C -0.006 -2.868 1.409
H 1.401 -2.432 -0.667
H 0.757 -3.587 1.123
H -0.400 -0.406 -1.789
H -0.953 -3.382 1.558
H 0.273 -2.404 2.353
O -0.276 3.819 0.687
N -1.198 1.867 1.386
H -0.395 2.779 -1.621
C 1.081 1.464 -0.850
H -1.312 2.230 2.315
C 0.629 -0.723 -1.637
H -1.316 0.881 1.210
N 0.609 -1.816 -0.692
H 1.026 -1.098 -2.578
C -0.328 1.996 -0.867
C -0.206 -1.780 0.389
O -1.072 -0.924 0.524
H 1.819 2.181 -0.496
N 1.531 0.315 -1.165

Rotational constants (GHz): 1.789, 0.693, 0.543

## C[S@](=O)C[P@H]c1ccc(Cl)cc1, C8H10ClOPS

22
C[S@](=O)C[P@H]c1ccc(Cl)cc1 C8H10ClOPS
O 0.677 1.763 1.898
H -1.816 3.294 1.964
H 1.364 -0.788 1.440
C 0.276 -2.571 0.975
H 2.346 0.925 0.065
H -0.543 1.818 -1.445
H -2.029 3.307 0.193
C -0.432 -2.810 -1.327
P 1.617 0.720 -1.123
C 0.263 1.917 -0.716
C -1.305 3.252 1.005
H -0.940 -3.384 -2.088
H 0.304 -2.959 1.982
C -0.379 -3.282 -0.023
C 0.188 -1.604 -1.631
Cl -1.138 -4.788 0.366
S -0.448 1.675 0.933
C 0.879 -1.359 0.661
C 0.839 -0.860 -0.645
H 0.677 2.926 -0.768
H -0.570 4.051 0.935
H 0.169 -1.243 -2.652

Rotational constants (GHz): 1.208, 0.312, 0.280